**Bond dissociation enthalpy by substituent (computed, gas phase, 298.15 K, ±2 kJ/mol)**

substituent: molecule, product, bond dissociation enthalpy (kJ/mol)
4-methoxyphenyl: COc1ccc(CC(CN)CC(=O)O)cc1, COc1ccc(C[CH]CC(=O)O)cc1 + [CH2]N, 342.7
cyanomethyl: N#CCCC(CN)CC(=O)O, N#CCC[CH]CC(=O)O + [CH2]N, 342.9
4-chlorophenyl: NCC(CC(=O)O)Cc1ccc(Cl)cc1, [CH2]N + O=C(O)C[CH]Cc1ccc(Cl)cc1, 343.0
H: CC(CN)CC(=O)O, C[CH]CC(=O)O + [CH2]N, 343.0
chloro: NCC(CCl)CC(=O)O, [CH2]N + O=C(O)C[CH]CCl, 343.1

trimethylsilyl: C[Si](C)(C)CNC(=O)C(N)C(F)(F)F, C[Si](C)(C)C[NH] + NC([C]=O)C(F)(F)F, 404.4
dimethylphosphino: CP(C)CNC(=O)C(N)C(F)(F)F, CP(C)C[NH] + NC([C]=O)C(F)(F)F, 411.3
nitro: NC(C(=O)NC[N+](=O)[O-])C(F)(F)F, NC([C]=O)C(F)(F)F + [NH]C[N+](=O)[O-], 411.6
methoxycarbonyl: COC(=O)CNC(=O)C(N)C(F)(F)F, COC(=O)C[NH] + NC([C]=O)C(F)(F)F, 416.1
vinyl: C=CCNC(=O)C(N)C(F)(F)F, C=CC[NH] + NC([C]=O)C(F)(F)F, 416.7

propargyl: C#CCC(N)(O)CS(C)(=O)=O, C#CCC(N)(O)[CH]S(C)(=O)=O + [H], 426.0
H: CS(=O)(=O)CC(N)O, CS(=O)(=O)[CH]C(N)O + [H], 427.9
propynyl: CC#CC(N)(O)CS(C)(=O)=O, CC#CC(N)(O)[CH]S(C)(=O)=O + [H], 428.6
acetoxy: CC(=O)OC(N)(O)CS(C)(=O)=O, CC(=O)OC(N)(O)[CH]S(C)(=O)=O + [H], 431.6
methylsulfonyl: CS(=O)(=O)CC(N)(O)S(C)(=O)=O, CS(=O)(=O)[CH]C(N)(O)S(C)(=O)=O + [H], 436.3